# Conformers, computed (gas phase, atoms numbered as in the SMILES, hydrogens last, machine-learned potential, ±0.4 kJ/mol)

## C1CC[C@H]2CCCC[C@H]3SCN[C@@]23CC1

conformer: shape, energy above the lowest (kJ/mol)
- 1: differs in other angles, 0.00
- 2: differs in other angles, 7.48
- 3: differs in other angles, 7.51
- 4: differs in other angles, 11.30
- 5: differs in other angles, 28.12

## C1CC[C@H]2CCCCC[C@]23CCCC[C@H]3CC1

- 1: C9 on C10 axial; C4 on C10 equatorial; C16 on C15 equatorial, 0.00
- 2: C9 on C10 axial; C4 on C10 equatorial; C16 on C15 equatorial, 2.84
- 3: differs in other angles, 25.43
- 4: differs in other angles, 33.10

## C1CC[C@H]2CCCCC[C@@]23CCCC[C@H]3CC1

- 1: C9 on C10 axial; C4 on C10 equatorial; C16 on C15 axial, 0.00
- 2: C9 on C10 axial; C4 on C10 equatorial; C16 on C15 axial, 8.55
- 3: differs in other angles, 18.29
- 4: differs in other angles, 27.60

## C1CC[C@H]2CCCCN[C@]23NCN[C@H]3CC1

- 1: differs in other angles, 0.00
- 2: differs in other angles, 10.59
- 3: differs in other angles, 15.87
- 4: differs in other angles, 20.26
- 5: differs in other angles, 21.13

## C1CC[C@H]2CCCCN[C@]23NCN[C@@H]3CC1

- 1: differs in other angles, 0.00
- 2: differs in other angles, 0.80
- 3: differs in other angles, 5.54
- 4: differs in other angles, 5.87
- 5: differs in other angles, 8.66

## C1CC[C@H]2CCCCO[C@H]2CC1

- 1: differs in other angles, 0.00
- 2: differs in other angles, 7.46
- 3: differs in other angles, 8.27
- 4: differs in other angles, 14.91
- 5: differs in other angles, 24.58